Conformers, calculated (isolated molecules, atoms numbered as in the SMILES, hydrogens last, ±0.1 kcal/mol)

O/C(=C\C1CC1)Cc1ccc(Cl)cc1

{"conformer": "1", "shape": "H15-O1-C2-C3 -3°; C2-C3-C4-C5 57°; O1-C2-C7-C8 -179°; C2-C7-C8-C9 89°", "relative_energy_kcal_per_mol": 0.00}
{"conformer": "2", "shape": "H15-O1-C2-C3 -4°; C2-C3-C4-C5 56°; O1-C2-C7-C8 -67°; C2-C7-C8-C9 87°", "relative_energy_kcal_per_mol": 0.18}
{"conformer": "3", "shape": "H15-O1-C2-C3 -3°; C2-C3-C4-C5 56°; O1-C2-C7-C8 -66°; C2-C7-C8-C9 116°", "relative_energy_kcal_per_mol": 0.25}
{"conformer": "4", "shape": "H15-O1-C2-C3 0°; C2-C3-C4-C5 56°; O1-C2-C7-C8 67°; C2-C7-C8-C9 91°", "relative_energy_kcal_per_mol": 0.36}
{"conformer": "5", "shape": "H15-O1-C2-C3 -1°; C2-C3-C4-C5 56°; O1-C2-C7-C8 65°; C2-C7-C8-C9 75°", "relative_energy_kcal_per_mol": 0.39}

O/C(=C/C1CC1)Cc1cccs1

{"conformer": "1", "shape": "H13-O1-C2-C3 160°; C2-C3-C4-C5 63°; O1-C2-C7-C8 50°; C2-C7-C8-C9 -104°", "relative_energy_kcal_per_mol": 0.00}
{"conformer": "2", "shape": "H13-O1-C2-C3 5°; C2-C3-C4-C5 54°; O1-C2-C7-C8 73°; C2-C7-C8-C9 125°", "relative_energy_kcal_per_mol": 0.16}
{"conformer": "3", "shape": "H13-O1-C2-C3 -158°; C2-C3-C4-C5 55°; O1-C2-C7-C8 -52°; C2-C7-C8-C9 105°", "relative_energy_kcal_per_mol": 0.36}
{"conformer": "4", "shape": "H13-O1-C2-C3 -4°; C2-C3-C4-C5 65°; O1-C2-C7-C8 -81°; C2-C7-C8-C9 82°", "relative_energy_kcal_per_mol": 0.51}

O/C(=C\C1CC1)Cc1cccs1

{"conformer": "1", "shape": "H13-O1-C2-C3 -2°; C2-C3-C4-C5 126°; O1-C2-C7-C8 -176°; C2-C7-C8-C9 -96°", "relative_energy_kcal_per_mol": 0.00}
{"conformer": "2", "shape": "H13-O1-C2-C3 -3°; C2-C3-C4-C5 127°; O1-C2-C7-C8 178°; C2-C7-C8-C9 96°", "relative_energy_kcal_per_mol": 0.08}
{"conformer": "3", "shape": "H13-O1-C2-C3 -4°; C2-C3-C4-C5 126°; O1-C2-C7-C8 -67°; C2-C7-C8-C9 83°", "relative_energy_kcal_per_mol": 0.45}
{"conformer": "4", "shape": "H13-O1-C2-C3 0°; C2-C3-C4-C5 126°; O1-C2-C7-C8 67°; C2-C7-C8-C9 -83°", "relative_energy_kcal_per_mol": 0.67}
{"conformer": "5", "shape": "H13-O1-C2-C3 -3°; C2-C3-C4-C5 126°; O1-C2-C7-C8 -72°; C2-C7-C8-C9 -29°", "relative_energy_kcal_per_mol": 0.87}

O/C(=C/C1CCC1)CCc1ccccc1

{"conformer": "1", "shape": "H16-O1-C2-C3 1°; C2-C3-C4-C5 -134°; O1-C2-C8-C9 72°; C2-C8-C9-C10 67°; C8-C9-C10-C11 81°", "relative_energy_kcal_per_mol": 0.00}
{"conformer": "2", "shape": "H16-O1-C2-C3 2°; C2-C3-C4-C5 128°; O1-C2-C8-C9 73°; C2-C8-C9-C10 -177°; C8-C9-C10-C11 86°", "relative_energy_kcal_per_mol": 1.82}

O/C(=C/C1CCC1)COc1ccccc1

{"conformer": "1", "shape": "H16-O1-C2-C3 165°; C2-C3-C4-C5 132°; O1-C2-C8-O9 39°; C2-C8-O9-C10 80°; C8-O9-C10-C11 172°", "relative_energy_kcal_per_mol": 0.00}
{"conformer": "2", "shape": "H16-O1-C2-C3 -158°; C2-C3-C4-C5 -132°; O1-C2-C8-O9 -46°; C2-C8-O9-C10 177°; C8-O9-C10-C11 1°", "relative_energy_kcal_per_mol": 0.51}
{"conformer": "3", "shape": "H16-O1-C2-C3 -5°; C2-C3-C4-C5 114°; O1-C2-C8-O9 137°; C2-C8-O9-C10 -67°; C8-O9-C10-C11 -2°", "relative_energy_kcal_per_mol": 0.85}
{"conformer": "4", "shape": "H16-O1-C2-C3 162°; C2-C3-C4-C5 -135°; O1-C2-C8-O9 43°; C2-C8-O9-C10 76°; C8-O9-C10-C11 -1°", "relative_energy_kcal_per_mol": 1.27}
{"conformer": "5", "shape": "H16-O1-C2-C3 -167°; C2-C3-C4-C5 174°; O1-C2-C8-O9 -36°; C2-C8-O9-C10 -78°; C8-O9-C10-C11 -174°", "relative_energy_kcal_per_mol": 2.18}

O/C(=C\C1CCC1)COc1ccccc1

{"conformer": "1", "shape": "H16-O1-C2-C3 -166°; C2-C3-C4-C5 -125°; O1-C2-C8-O9 -40°; C2-C8-O9-C10 -79°; C8-O9-C10-C11 -175°", "relative_energy_kcal_per_mol": 0.00}
{"conformer": "2", "shape": "H16-O1-C2-C3 -159°; C2-C3-C4-C5 -123°; O1-C2-C8-O9 -47°; C2-C8-O9-C10 174°; C8-O9-C10-C11 5°", "relative_energy_kcal_per_mol": 0.17}